Conformers (computed, gas phase, atoms numbered as in the SMILES, hydrogens last, ±0.4 kJ/mol)

CSN1CC[C@@H](C)CC1=O:

conformer  shape              relative energy (kJ/mol)
1          C1-S2-N3-C4 96°    0.00
2          C1-S2-N3-C4 -111°  1.64
3          C1-S2-N3-C4 -97°   3.08
4          C1-S2-N3-C4 112°   4.86
5          C1-S2-N3-C4 -96°   11.01

CSN1CC[C@@H](C=O)CC1=O:

conformer  shape                                 relative energy (kJ/mol)
1          C1-S2-N3-C4 97°; C5-C6-C7-O8 -2°      0.00
2          C1-S2-N3-C4 -96°; C5-C6-C7-O8 111°    0.03
3          C1-S2-N3-C4 109°; C5-C6-C7-O8 -15°    2.67
4          C1-S2-N3-C4 -110°; C5-C6-C7-O8 -118°  4.21
5          C1-S2-N3-C4 112°; C5-C6-C7-O8 120°    4.46

CSN1CC[C@@H](Cc2ccccc2)CC1=O:

conformer  shape                                                  relative energy (kJ/mol)
1          C1-S2-N3-C4 96°; C5-C6-C7-C8 -65°; C6-C7-C8-C9 104°    0.00
2          C1-S2-N3-C4 98°; C5-C6-C7-C8 -176°; C6-C7-C8-C9 -102°  1.59
3          C1-S2-N3-C4 -111°; C5-C6-C7-C8 -65°; C6-C7-C8-C9 103°  1.63
4          C1-S2-N3-C4 96°; C5-C6-C7-C8 60°; C6-C7-C8-C9 90°      2.89

CSN1CC[C@@H](N(C)C)CC1=O:

conformer  shape                                 relative energy (kJ/mol)
1          C1-S2-N3-C4 97°; C5-C6-N7-C8 -64°     0.00
2          C1-S2-N3-C4 -109°; C5-C6-N7-C8 173°   1.15
3          C1-S2-N3-C4 -111°; C5-C6-N7-C8 -169°  3.06
4          C1-S2-N3-C4 -110°; C5-C6-N7-C8 49°    3.55
5          C1-S2-N3-C4 -96°; C5-C6-N7-C8 176°    8.10

CSN1CC[C@@H](O)CC1=O:

conformer  shape                                 relative energy (kJ/mol)
1          C1-S2-N3-C4 -95°; C5-C6-O7-H19 176°   0.00
2          C1-S2-N3-C4 96°; C5-C6-O7-H19 178°    3.38
3          C1-S2-N3-C4 -111°; C5-C6-O7-H19 177°  4.82
4          C1-S2-N3-C4 115°; C5-C6-O7-H19 -63°   6.20
5          C1-S2-N3-C4 -105°; C5-C6-O7-H19 179°  13.02

CSN1CC[C@@H](S(C)(=O)=O)CC1=O:

conformer  shape                                 relative energy (kJ/mol)
1          C1-S2-N3-C4 -92°; C5-C6-S7-C8 -167°   0.00
2          C1-S2-N3-C4 97°; C5-C6-S7-C8 -179°    1.36
3          C1-S2-N3-C4 -109°; C5-C6-S7-C8 -179°  1.94
4          C1-S2-N3-C4 -94°; C5-C6-S7-C8 -53°    6.47
5          C1-S2-N3-C4 104°; C5-C6-S7-C8 71°     7.21